Electron affinities of radicals (calculated, isolated molecules, 298.15 K, ±2 kJ/mol)

radical	anion	electron affinity (kJ/mol)
CS[C]1CC(C)CCC1=O	CS[C-]1CC(C)CCC1=O	165.8
CSC1CC(C)C[CH]C1=O	CSC1CC(C)C[CH-]C1=O	175.2